Isomers of C9H12N4O4S, computed (gas phase, 298.15 K, ±0.3 kcal/mol)

isomer: enthalpy above the lowest of these (kcal/mol)
- NC(=O)S[C@@H]1CCC[C@H](OC(=O)c2nnon2)C1: 0.0
- NC(=O)S[C@@H]1CCC[C@@H](OC(=O)c2nnon2)C1: 0.3